Computed electron affinities of radicals (gas phase, 298.15 K, ±0.6 kcal/mol):

radical                                   anion                                      electron affinity (kcal/mol)
CP(C)[C]1CCC(C(N)=O)C1=O                  CP(C)[C-]1CCC(C(N)=O)C1=O                  56.4
CP(C)C1CC[C](C(N)=O)C1=O                  CP(C)C1CC[C-](C(N)=O)C1=O                  63.9
CP(C)C1CCC(C([NH])=O)C1=O                 CP(C)C1CCC(C([NH-])=O)C1=O                 73.8
CP(C)[C]1CCC(c2ccc([N+](=O)[O-])cc2)C1=O  CP(C)[C-]1CCC(c2ccc([N+](=O)[O-])cc2)C1=O  57.2
CP(C)C1CC[C](c2ccc([N+](=O)[O-])cc2)C1=O  CP(C)C1CC[C-](c2ccc([N+](=O)[O-])cc2)C1=O  66.1
CP(C)[C]1CCCC1=O                          CP(C)[C-]1CCCC1=O                          44.6
CP(C)C1CC[CH]C1=O                         CP(C)C1CC[CH-]C1=O                         44.2
[CH2]S(=O)(=O)C1CCC(c2ccco2)C1=O          [CH2-]S(=O)(=O)C1CCC(c2ccco2)C1=O          60.7
CS(=O)(=O)[C]1CCC(c2ccco2)C1=O            CS(=O)(=O)[C-]1CCC(c2ccco2)C1=O            71.3
CS(=O)(=O)C1CC[C](c2ccco2)C1=O            CS(=O)(=O)C1CC[C-](c2ccco2)C1=O            54.2
CS(=O)[C]1CCC(Cl)C1=O                     CS(=O)[C-]1CCC(Cl)C1=O                     63.2
CS(=O)C1CC[C](Cl)C1=O                     CS(=O)C1CC[C-](Cl)C1=O                     58.0
CS[C]1CCC(c2cccs2)C1=O                    CS[C-]1CCC(c2cccs2)C1=O                    45.2
CSC1CC[C](c2cccs2)C1=O                    CSC1CC[C-](c2cccs2)C1=O                    47.6
CS[C]1CCCC1=O                             CS[C-]1CCCC1=O                             38.5
CSC1CC[CH]C1=O                            CSC1CC[CH-]C1=O                            43.8
C[Si](C)(C)[C]1CCC(B(O)O)C1=O             C[Si](C)(C)[C-]1CCC(B(O)O)C1=O             56.5
C[Si](C)(C)C1CC[C](B(O)O)C1=O             C[Si](C)(C)C1CC[C-](B(O)O)C1=O             56.8
C[Si](C)(C)C1CCC(B([O])O)C1=O             C[Si](C)(C)C1CCC(B([O-])O)C1=O             79.8
C[Si](C)(C)[C]1CCCC1=O                    C[Si](C)(C)[C-]1CCCC1=O                    46.2
C[Si](C)(C)C1CC[CH]C1=O                   C[Si](C)(C)C1CC[CH-]C1=O                   41.9
Cc1ccc([C]2CCC(Cl)C2=O)cc1                Cc1ccc([C-]2CCC(Cl)C2=O)cc1                52.0
Cc1ccc(C2CC[C](Cl)C2=O)cc1                Cc1ccc(C2CC[C-](Cl)C2=O)cc1                48.8
Cc1ccc([C]2CCC(OC(F)(F)F)C2=O)cc1         Cc1ccc([C-]2CCC(OC(F)(F)F)C2=O)cc1         55.3
Cc1ccc(C2CC[C](OC(F)(F)F)C2=O)cc1         Cc1ccc(C2CC[C-](OC(F)(F)F)C2=O)cc1         53.6
Cc1ccc([C]2CCC(c3ccco3)C2=O)cc1           Cc1ccc([C-]2CCC(c3ccco3)C2=O)cc1           49.5
Cc1ccc(C2CC[C](c3ccco3)C2=O)cc1           Cc1ccc(C2CC[C-](c3ccco3)C2=O)cc1           44.7